Conformers (calculated, gas phase, atoms numbered as in the SMILES, hydrogens last, machine-learned potential, ±0.1 kcal/mol)

**CC(C)(C)[C@@H]1CC[C@@H](CC(=O)O)C1**

| conformer | shape | energy above the lowest (kcal/mol) |
| --- | --- | --- |
| 1 | C1-C2-C5-C6 -173°; C7-C8-C9-C10 -176°; C8-C9-C10-O11 13°; C9-C10-O12-H31 -178° | 0.00 |
| 2 | C1-C2-C5-C6 -55°; C7-C8-C9-C10 -67°; C8-C9-C10-O11 -16°; C9-C10-O12-H31 178° | 0.24 |
| 3 | C1-C2-C5-C6 -60°; C7-C8-C9-C10 -175°; C8-C9-C10-O11 9°; C9-C10-O12-H31 -179° | 0.31 |
| 4 | C1-C2-C5-C6 -55°; C7-C8-C9-C10 177°; C8-C9-C10-O11 -117°; C9-C10-O12-H31 -179° | 0.62 |
| 5 | C1-C2-C5-C6 -174°; C7-C8-C9-C10 -61°; C8-C9-C10-O11 108°; C9-C10-O12-H31 178° | 0.74 |

**CC(C)(C)[C@@H]1CC[C@H](CC(=O)O)C1**

| conformer | shape | energy above the lowest (kcal/mol) |
| --- | --- | --- |
| 1 | C1-C2-C5-C6 -59°; C7-C8-C9-C10 68°; C8-C9-C10-O11 12°; C9-C10-O12-H31 -178° | 0.00 |
| 2 | C1-C2-C5-C6 64°; C7-C8-C9-C10 175°; C8-C9-C10-O11 -12°; C9-C10-O12-H31 178° | 0.00 |
| 3 | C1-C2-C5-C6 -174°; C7-C8-C9-C10 67°; C8-C9-C10-O11 12°; C9-C10-O12-H31 -179° | 0.10 |
| 4 | C1-C2-C5-C6 -175°; C7-C8-C9-C10 -177°; C8-C9-C10-O11 112°; C9-C10-O12-H31 179° | 0.47 |
| 5 | C1-C2-C5-C6 -179°; C7-C8-C9-C10 61°; C8-C9-C10-O11 -117°; C9-C10-O12-H31 -180° | 0.49 |

**C=CN(Cn1cnnn1)c1ccn[nH]1**

| conformer | shape | energy above the lowest (kcal/mol) |
| --- | --- | --- |
| 1 | C1-C2-N3-C4 -3°; C2-N3-C4-N5 -82°; N3-C4-N5-C6 103°; C2-N3-C10-C11 -45°; hydrogen bond N14-H···N9 2.17 Å | 0.00 |
| 2 | C1-C2-N3-C4 161°; C2-N3-C4-N5 -70°; N3-C4-N5-C6 109°; C2-N3-C10-C11 -66°; hydrogen bond N14-H···N9 2.12 Å | 1.00 |
| 3 | C1-C2-N3-C4 6°; C2-N3-C4-N5 69°; N3-C4-N5-C6 49°; C2-N3-C10-C11 -148° | 2.50 |

**FC(F)c1nc(Oc2nnsn2)no1**

| conformer | shape | energy above the lowest (kcal/mol) |
| --- | --- | --- |
| 1 | F1-C2-C4-N5 -126°; N5-C6-O7-C8 51°; C6-O7-C8-N9 30° | 0.00 |
| 2 | F1-C2-C4-N5 -117°; N5-C6-O7-C8 -166°; C6-O7-C8-N9 66° | 0.54 |
| 3 | F1-C2-C4-N5 -119°; N5-C6-O7-C8 166°; C6-O7-C8-N9 138° | 0.72 |

15
FC(F)c1nc(Oc2nnsn2)no1 conformer 1, 0.00 kcal/mol
F -2.23 2.02 -2.08
C -2.39 0.81 -1.51
F -3.67 0.71 -1.10
C -1.48 0.69 -0.33
N -0.62 -0.26 -0.13
C -0.09 0.14 1.07
O 0.81 -0.59 1.75
C 1.89 -1.00 1.05
N 2.36 -0.27 0.00
N 3.42 -0.82 -0.49
S 3.77 -2.19 0.37
N 2.53 -2.09 1.40
N -0.58 1.23 1.58
O -1.53 1.60 0.63
H -2.18 0.03 -2.23

15
FC(F)c1nc(Oc2nnsn2)no1 conformer 2, 0.54 kcal/mol
F 0.39 -3.69 -1.60
C 0.46 -2.47 -2.17
F 1.68 -2.33 -2.71
C 0.24 -1.42 -1.13
N -0.75 -0.58 -1.10
C -0.44 0.11 0.04
O -1.26 1.09 0.45
C -0.77 1.91 1.41
N 0.29 2.72 1.13
N 0.56 3.48 2.14
S -0.51 3.15 3.36
N -1.34 2.00 2.59
N 0.63 -0.26 0.67
O 1.10 -1.31 -0.13
H -0.30 -2.39 -2.95

15
FC(F)c1nc(Oc2nnsn2)no1 conformer 3, 0.72 kcal/mol
F 1.84 2.17 2.81
C 2.39 1.64 1.70
F 2.94 2.65 0.99
C 1.32 0.98 0.88
N 1.28 -0.27 0.56
C 0.12 -0.30 -0.16
O -0.26 -1.46 -0.72
C -1.53 -1.57 -1.18
N -1.68 -2.19 -2.39
N -2.94 -2.29 -2.67
S -3.83 -1.62 -1.45
N -2.59 -1.20 -0.51
N -0.51 0.83 -0.28
O 0.31 1.71 0.43
H 3.16 0.92 1.97